Isomers (computed, gas phase, 298.15 K)

C6H9BO6 (±1 kJ/mol)

isomer,enthalpy above the lowest of these (kJ/mol)
O=C(O)CCC(=O)/C=C(/O)B(O)O,7.2
O=C(O)CCC(=O)/C=C(\O)B(O)O,0.0

C10H13NOSi (±1 kJ/mol)

isomer,enthalpy above the lowest of these (kJ/mol)
C=C[C@@H]([SiH3])O/C=C/c1ccncc1,2.6
C=C[C@@H]([SiH3])O/C=C\c1ccncc1,0.0

C8H12OS (±0.8 kJ/mol)

isomer,enthalpy above the lowest of these (kJ/mol)
COC[C@H]1C=C[C@@H](S)C=C1,0.1
COC[C@H]1C=C[C@H](S)C=C1,0.0

C18H26N2O2S (±1.4 kJ/mol)

isomer,enthalpy above the lowest of these (kJ/mol)
C=C[C@@H]1CCCC[C@H](C(=O)C2(NCc3cnoc3)CCCC2)S1,10.1
C=C[C@@H]1CCCC[C@@H](C(=O)C2(NCc3cnoc3)CCCC2)S1,0.0

C13H11ClO2 (±3 kJ/mol)

isomer,enthalpy above the lowest of these (kJ/mol)
C#CCC(=O)O[C@@H](C=C)c1ccc(Cl)cc1,188.5
C#CCCC(=O)C(=O)Cc1ccc(Cl)cc1,168.2
CC#C/C=C/C(=O)OCc1ccc(Cl)cc1,150.0
C#CC[C@@H]1COC(=O)[C@H]1c1ccc(Cl)cc1,111.4
O=C(Cc1ccc(Cl)cc1)Cc1ccco1,39.4
O=C(O)[C@H]1C=C[C@@H](c2ccc(Cl)cc2)C=C1,0.0

C11H14BrNO (±3 kJ/mol)

isomer,enthalpy above the lowest of these (kJ/mol)
COc1ccc(CN(C)/C=C/Br)cc1,223.8
BrN1CCO[C@@H](Cc2ccccc2)C1,204.3
Nc1ccc([C@@H](Br)CC[C@H]2CO2)cc1,174.2
Br[C@@H]1CN(Cc2ccccc2)CCO1,140.7
CN(CCc1ccccc1)C(=O)CBr,65.4
CC(=O)[C@@H](Br)CCc1ccc(N)cc1,59.1
CN(CBr)C(=O)CCc1ccccc1,53.4
CC(C)CNC(=O)c1cccc(Br)c1,28.9
CC(C)[C@@H](Br)NC(=O)c1ccccc1,15.2
CC(=O)N[C@@H](Br)Cc1ccc(C)cc1,7.2
Cc1ccc(CC[C@@H](Br)C(N)=O)cc1,1.8
NC(=O)CC[C@@H](Br)Cc1ccccc1,0.0

C10H18N2O3S (±3 kJ/mol)

isomer,enthalpy above the lowest of these (kJ/mol)
CC[C@@]1(/C=N/OCO)CSC[C@@H](/C=N\O)C1,251.8
CS(=O)(=O)[C@@H](CO)[C@@]1(CN)CC[C@H](C#N)C1,0.0

C9H13NO2 (±0.9 kJ/mol)

isomer,enthalpy above the lowest of these (kJ/mol)
COC(=O)[C@@H]1CCC[C@H](C#N)C1,2.4
COC(=O)[C@@H]1CCC[C@@H](C#N)C1,0.0